Calculated bond strengths (gas phase, 298.15 K, some bonds left out, ±0.03 eV)

O=C(O)C1CCC2CSCOC21

bond: radicals formed; bond dissociation enthalpy (eV)
C-C: O=[C]O + [CH]1CCC2CSCOC12; 3.985
C-H: O=C(O)[C]1CCC2CSCOC12 + [H] (hydrogen atom); 3.989
C-H: O=C(O)C1CCC2CS[CH]OC21 + [H] (hydrogen atom); 4.041
C-H: O=C(O)C1CC[C]2CSCOC21 + [H] (hydrogen atom); 4.131
C-H: O=C(O)C1CCC2CSCO[C]21 + [H] (hydrogen atom); 4.146
C-H: O=C(O)C1CCC2[CH]SCOC21 + [H] (hydrogen atom); 4.183
C-H: O=C(O)C1C[CH]C2CSCOC21 + [H] (hydrogen atom); 4.249
C-H: O=C(O)C1[CH]CC2CSCOC21 + [H] (hydrogen atom); 4.262
O-H: [O]C(=O)C1CCC2CSCOC21 + [H] (hydrogen atom); 4.763
C-O: O=[C]C1CCC2CSCOC12 + [OH] (hydroxyl radical); 4.765

O=C(O)C1CCCC2CCc3ccccc3C21

C-H: O=C(O)C1CCCC2CCc3ccccc3[C]21 + [H] (hydrogen atom); 3.746
C-H: O=C(O)C1CCCC2C[CH]c3ccccc3C21 + [H] (hydrogen atom); 3.749
C-H: O=C(O)[C]1CCCC2CCc3ccccc3C12 + [H] (hydrogen atom); 3.906
C-C: O=[C]O + [CH]1CCCC2CCc3ccccc3C12; 3.935
C-H: O=C(O)C1CCC[C]2CCc3ccccc3C21 + [H] (hydrogen atom); 4.230
C-H: O=C(O)C1CCCC2[CH]Cc3ccccc3C21 + [H] (hydrogen atom); 4.261
C-H: O=C(O)C1C[CH]CC2CCc3ccccc3C21 + [H] (hydrogen atom); 4.281
C-H: O=C(O)C1[CH]CCC2CCc3ccccc3C21 + [H] (hydrogen atom); 4.294
C-H: O=C(O)C1CC[CH]C2CCc3ccccc3C21 + [H] (hydrogen atom); 4.339
C-O: O=[C]C1CCCC2CCc3ccccc3C12 + [OH] (hydroxyl radical); 4.720
O-H: [O]C(=O)C1CCCC2CCc3ccccc3C21 + [H] (hydrogen atom); 4.740
C-H: O=C(O)C1CCCC2CCc3ccc[c]c3C21 + [H] (hydrogen atom); 4.826
C-H: O=C(O)C1CCCC2CCc3c[c]ccc3C21 + [H] (hydrogen atom); 4.883
C-H: O=C(O)C1CCCC2CCc3[c]cccc3C21 + [H] (hydrogen atom); 4.887
C-H: O=C(O)C1CCCC2CCc3cc[c]cc3C21 + [H] (hydrogen atom); 4.942

O=C(O)C1CCCC2CSCCC2N1

C-H: O=C(O)[C]1CCCC2CSCCC2N1 + [H] (hydrogen atom); 3.467
C-C: O=[C]O + [CH]1CCCC2CSCCC2N1; 3.686
C-H: O=C(O)C1CCCC2CSCC[C]2N1 + [H] (hydrogen atom); 3.968
C-H: O=C(O)C1CCC[C]2CSCCC2N1 + [H] (hydrogen atom); 4.057
C-H: O=C(O)C1CCCC2[CH]SCCC2N1 + [H] (hydrogen atom); 4.126
C-H: O=C(O)C1CCCC2CS[CH]CC2N1 + [H] (hydrogen atom); 4.127
N-H: O=C(O)C1CCCC2CSCCC2[N]1 + [H] (hydrogen atom); 4.136
C-H: O=C(O)C1C[CH]CC2CSCCC2N1 + [H] (hydrogen atom); 4.201
C-H: O=C(O)C1CC[CH]C2CSCCC2N1 + [H] (hydrogen atom); 4.251
C-H: O=C(O)C1[CH]CCC2CSCCC2N1 + [H] (hydrogen atom); 4.286
C-H: O=C(O)C1CCCC2CSC[CH]C2N1 + [H] (hydrogen atom); 4.328
C-O: O=[C]C1CCCC2CSCCC2N1 + [OH] (hydroxyl radical); 4.798

O=C(O)C1CCCCC(CCc2ncccn2)C1

C-C: [CH2]C1CCCCC(C(=O)O)C1 + [CH2]c1ncccn1; 3.513
C-C: O=C(O)C1C[CH]CCCC1 + [CH2]Cc1ncccn1; 3.752
C-H: O=C(O)C1CCCCC(C[CH]c2ncccn2)C1 + [H] (hydrogen atom); 3.789
C-C: O=[C]O + [CH]1CCCCC(CCc2ncccn2)C1; 3.850
C-H: O=C(O)[C]1CCCCC(CCc2ncccn2)C1 + [H] (hydrogen atom); 3.896
C-H: O=C(O)C1CCCC[C](CCc2ncccn2)C1 + [H] (hydrogen atom); 4.009
C-H: O=C(O)C1[CH]C(CCc2ncccn2)CCCC1 + [H] (hydrogen atom); 4.053
C-H: O=C(O)C1CCC[CH]C(CCc2ncccn2)C1 + [H] (hydrogen atom); 4.170
C-H: O=C(O)C1C[CH]CCC(CCc2ncccn2)C1 + [H] (hydrogen atom); 4.173
C-H: O=C(O)C1CC[CH]CC(CCc2ncccn2)C1 + [H] (hydrogen atom); 4.174
C-H: O=C(O)C1[CH]CCCC(CCc2ncccn2)C1 + [H] (hydrogen atom); 4.211
C-H: O=C(O)C1CCCCC([CH]Cc2ncccn2)C1 + [H] (hydrogen atom); 4.300
C-C: [CH2]CC1CCCCC(C(=O)O)C1 + [c]1ncccn1; 4.447
C-H: O=C(O)C1CCCCC(CCc2n[c]ccn2)C1 + [H] (hydrogen atom); 4.607
C-O: O=[C]C1CCCCC(CCc2ncccn2)C1 + [OH] (hydroxyl radical); 4.698
O-H: [O]C(=O)C1CCCCC(CCc2ncccn2)C1 + [H] (hydrogen atom); 4.711
C-H: O=C(O)C1CCCCC(CCc2nc[c]cn2)C1 + [H] (hydrogen atom); 4.952